## Computed proton affinities (isolated molecules, 298.15 K, from a machine-learned potential, ±2 kJ/mol)

### O=C(NCCO)OCF

ion formed: atom; proton affinity (kJ/mol)
OCCNC(=[OH+])OCF: O; 886.8

### O=C(NCCO)OCS

OCCNC(=[OH+])OCS: O; 893.9
O=C(NCCO)OC[SH2+]: S; 767.8

### O=C(NCCl)OCO

OCOC(=[OH+])NCCl: O; 837.1